Geometry and vibrations (computed, isolated molecules, Å, at the energy minimum)

**ON(CBr)c1sccc1COc1ccoc1, C10H10BrNO3S**

Vibrational wavenumbers, cm⁻¹: 32, 40, 50, 54, 73, 137, 152, 200, 206, 242, 296, 326, 354, 396, 410, 454, 498, 527, 553, 600, 601, 614, 638, 650, 666, 669, 700, 713, 738, 764, 856, 858, 878, 895, 901, 970, 989, 997, 1027, 1041, 1071, 1091, 1108, 1165, 1218, 1226, 1240, 1256, 1267, 1300, 1325, 1343, 1389, 1424, 1438, 1470, 1496, 1498, 1508, 1551, 1593, 1653, 3048, 3131, 3135, 3202, 3218, 3259, 3268, 3292, 3307, 3552
Zero-point energy: 119.8 kcal/mol
Entropy at 298.15 K (vibrations below 60 cm^-1 counted as 60): 517.8 J/(mol K)
Rotational constants (GHz): 0.462, 0.363, 0.268

26
ON(CBr)c1sccc1COc1ccoc1
H -3.206 0.619 -2.252
C -1.476 -0.968 2.793
H 0.458 -2.493 -0.800
H 1.572 -1.902 0.446
H 0.539 -1.706 2.651
S -2.698 -0.489 1.690
O -1.440 -1.131 -1.977
C 0.710 -1.644 -0.172
Br -1.363 2.083 -1.393
H -3.437 0.994 -0.504
C 2.279 1.498 -1.361
H 3.363 3.294 -0.613
C 2.015 0.751 0.739
C 2.841 2.364 -0.486
N -2.225 -0.612 -0.944
C 1.742 0.446 -0.557
O 2.696 1.935 0.790
C -0.438 -1.263 0.718
H -0.616 -0.607 -1.979
C -2.752 0.653 -1.271
H 1.786 0.293 1.681
C -0.349 -1.361 2.142
C -1.673 -0.799 0.334
H -1.657 -0.917 3.852
O 1.095 -0.620 -1.096
H 2.237 1.581 -2.432

**ON(CC(F)F)c1nnns1, C3H4F2N4OS**

Vibrational wavenumbers, cm⁻¹: 45, 59, 88, 144, 195, 214, 296, 349, 377, 429, 470, 508, 548, 590, 647, 662, 733, 807, 884, 936, 950, 993, 1084, 1127, 1149, 1187, 1280, 1295, 1348, 1400, 1409, 1425, 1437, 1464, 1526, 3058, 3108, 3141, 3789
Zero-point energy: 58.8 kcal/mol
Entropy at 298.15 K (vibrations below 60 cm^-1 counted as 60): 421.5 J/(mol K)
Rotational constants (GHz): 2.319, 0.548, 0.473

15
ON(CC(F)F)c1nnns1
H 2.733 -1.463 0.429
H 1.337 0.259 -0.796
N -0.375 -0.110 0.300
O -0.820 0.005 1.637
H -0.906 -0.910 1.924
F 1.207 -1.973 1.603
C -1.078 0.760 -0.494
H 1.482 0.606 0.948
N -1.597 1.942 -2.264
F 1.221 -2.300 -0.553
N -2.651 2.176 -1.590
C 1.644 -1.460 0.416
N -0.669 1.145 -1.678
C 1.074 -0.080 0.204
S -2.602 1.401 -0.087